Electron affinities of radicals (calculated, isolated molecules, 298.15 K, from a machine-learned potential, ±3 kJ/mol)

radical	anion	electron affinity (kJ/mol)
C#Cc1ccc2nc(NC([CH2])=O)[nH]c2c1	C#Cc1ccc2nc(NC([CH2-])=O)[nH]c2c1	257
C#Cc1ccc2c(c1)[N]C(N(C)C)=N2	C#Cc1ccc2nc(N(C)C)[n-]c2c1	260
[C]#Cc1ccc2nc(N(C)C)[nH]c2c1	[C-]#Cc1ccc2nc(N(C)C)[nH]c2c1	274
[C]#Cc1ccc2nc(NC(C)=O)[nH]c2c1	[C-]#Cc1ccc2nc(NC(C)=O)[nH]c2c1	290
[C]#Cc1ccc2nc(Cc3ccccc3)[nH]c2c1	[C-]#Cc1ccc2nc(Cc3ccccc3)[nH]c2c1	294
C#Cc1ccc2c(c1)[N]C(Cc1ccccc1)=N2	C#Cc1ccc2nc(Cc3ccccc3)[n-]c2c1	325
C#Cc1ccc2c(c1)[N]C(NC(C)=O)=N2	C#Cc1ccc2nc(NC(C)=O)[n-]c2c1	328
[C]#Cc1ccc2nc([N+](=O)[O-])[nH]c2c1	[C-]#Cc1ccc2nc([N+](=O)[O-])[nH]c2c1	353
C#Cc1ccc2c(c1)[N]C([N+](=O)[O-])=N2	C#Cc1ccc2nc([N+](=O)[O-])[n-]c2c1	398